# Reaction energies, computed (isolated molecules, 298.15 K, ±0.3 to 0.8 kcal/mol)

reaction: type, heat of reaction (kcal/mol)
CCN(C)C + ClCl → CCN(C)CCl + Cl: chlorination of a saturated carbon, -34.7
CCN(C)C + C → CC + CN(C)C: exchange of groups with methane, 3.4
CCNC(C)=O + O → CC(=O)O + CCN: hydrolysis of the C(=O)-N bond, 5.9
CCNC(C)=O + ClCl → CC(=O)NCCCl + Cl: chlorination of a saturated carbon, -29.4
CCO → CC=O + [H][H]: loss of hydrogen from the alcohol, 16.3
CCO → C=C + O: loss of water, 10.7
CCOC(C)=O + ClCl → CC(=O)OCCCl + Cl: chlorination of a saturated carbon, -27.0
CCOC(C)=O + O → CC(=O)O + CCO: hydrolysis of the C(=O)-O bond, 4.6
CCOc1ccccc1 + ClCl → CC(Cl)Oc1ccccc1 + Cl: chlorination of a saturated carbon, -32.5
CCOc1ccccc1 + ClCl → CCOc1ccccc1Cl + Cl: chlorination of the aromatic ring, -27.9
CCP(C)C + ClCl → CC(Cl)P(C)C + Cl: chlorination of a saturated carbon, -30.7
CCP(C)C + C → CC + CP(C)C: exchange of groups with methane, 1.4
CCS(C)(=O)=O + ClCl → CS(=O)(=O)CCCl + Cl: chlorination of a saturated carbon, -26.5
CCS(C)(=O)=O + ClCl → CC(Cl)S(C)(=O)=O + Cl: chlorination of a saturated carbon, -26.6
CCS(C)=O + ClCl → CC(Cl)S(C)=O + Cl: chlorination of a saturated carbon, -28.9
CCS(C)=O + ClCl → CCS(=O)CCl + Cl: chlorination of a saturated carbon, -25.1
CCc1ccc(C#N)cc1 + O[N+](=O)[O-] → CCc1ccc(C#N)c([N+](=O)[O-])c1 + O: nitration of the aromatic ring with nitric acid, -23.9
CCc1ccc(C#N)cc1 + O[N+](=O)[O-] → CCc1ccc(C#N)cc1[N+](=O)[O-] + O: nitration of the aromatic ring with nitric acid, -25.8
CCc1ccc(F)cc1 + ClCl → Fc1ccc(CCCl)cc1 + Cl: chlorination of a saturated carbon, -28.7
CCc1ccc(F)cc1 + O[N+](=O)[O-] → CCc1ccc(F)c([N+](=O)[O-])c1 + O: nitration of the aromatic ring with nitric acid, -23.7
CCc1ccc(N)cc1 + ClCl → CC(Cl)c1ccc(N)cc1 + Cl: chlorination of a saturated carbon, -30.9
CCc1ccc(N)cc1 + O[N+](=O)[O-] → CCc1ccc(N)cc1[N+](=O)[O-] + O: nitration of the aromatic ring with nitric acid, -29.2
CCc1ccc(OC)cc1 + ClCl → CCc1ccc(OCCl)cc1 + Cl: chlorination of a saturated carbon, -30.4
CCc1ccc(OC)cc1 + ClCl → CCc1ccc(OC)cc1Cl + Cl: chlorination of the aromatic ring, -30.2